Isomers (calculated, isolated molecules, 298.15 K):

C9H14ClNOS2 (±0.2 kcal/mol)

isomer: ΔH relative to the lowest isomer listed (kcal/mol)
CC(=O)N[C@@H]1CC[C@]2(Cl)CSCS[C@H]12: 0.0
CC(=O)N[C@@H]1CC[C@]2(Cl)CSCS[C@@H]12: 0.6
CC(=O)N[C@@H]1CC[C@@]2(Cl)CSCS[C@H]12: 1.5
CC(=O)N[C@@H]1CC[C@@]2(Cl)CSCS[C@@H]12: 0.5

C5H10F2NOP (±0.5 kcal/mol)

CP(C)/C(CC(F)F)=N/O: 0.0
CP(C)C[C@@H](N=O)C(F)F: 20.1
CP(C)[C@@H](CC(F)F)N=O: 15.9

C14H15NO2 (±0.3 kcal/mol)

CC(=O)N[C@H]1C=C[C@H](Oc2ccccc2)C=C1: 1.3
CC(=O)N[C@H]1C=C[C@@H](Oc2ccccc2)C=C1: 0.0

C7H11NO3 (±0.2 kcal/mol)

O=[N+]([O-])/C=C/OCC1CCC1: 0.0
O=[N+]([O-])/C=C\OCC1CCC1: 4.3